**Calculated conformers (isolated molecules, atoms numbered as in the SMILES, hydrogens last, ±0.4 kJ/mol)**

C#CCC(=C)CO/C=C/c1cccs1

conformer: shape, relative energy (kJ/mol)
1: C2-C3-C4-C5 -121°; C3-C4-C6-O7 56°; C4-C6-O7-C8 -178°; C6-O7-C8-C9 0°; C8-C9-C10-C11 -174°, 0.00
2: C2-C3-C4-C5 115°; C3-C4-C6-O7 171°; C4-C6-O7-C8 -81°; C6-O7-C8-C9 5°; C8-C9-C10-C11 -174°, 1.13
3: C2-C3-C4-C5 -119°; C3-C4-C6-O7 43°; C4-C6-O7-C8 73°; C6-O7-C8-C9 0°; C8-C9-C10-C11 -176°, 2.03
4: C2-C3-C4-C5 -123°; C3-C4-C6-O7 55°; C4-C6-O7-C8 -174°; C6-O7-C8-C9 -2°; C8-C9-C10-C11 -30°, 3.16
5: C2-C3-C4-C5 2°; C3-C4-C6-O7 -55°; C4-C6-O7-C8 178°; C6-O7-C8-C9 2°; C8-C9-C10-C11 -3°, 3.68

C#CCC(=C)CO/C=C\c1cccs1

1: C2-C3-C4-C5 -124°; C3-C4-C6-O7 54°; C4-C6-O7-C8 -163°; C6-O7-C8-C9 -174°; C8-C9-C10-C11 -180°, 0.00
2: C2-C3-C4-C5 3°; C3-C4-C6-O7 -50°; C4-C6-O7-C8 -67°; C6-O7-C8-C9 160°; C8-C9-C10-C11 4°, 0.05
3: C2-C3-C4-C5 -1°; C3-C4-C6-O7 -58°; C4-C6-O7-C8 170°; C6-O7-C8-C9 171°; C8-C9-C10-C11 -1°, 3.89
4: C2-C3-C4-C5 -123°; C3-C4-C6-O7 57°; C4-C6-O7-C8 -161°; C6-O7-C8-C9 -170°; C8-C9-C10-C11 0°, 4.12
5: C2-C3-C4-C5 0°; C3-C4-C6-O7 -177°; C4-C6-O7-C8 81°; C6-O7-C8-C9 -158°; C8-C9-C10-C11 -5°, 4.49

C#CC/C=C\OCC(=C)C(C)C

1: C2-C3-C4-C5 116°; C4-C5-O6-C7 -150°; C5-O6-C7-C8 65°; O6-C7-C8-C9 -136°; C7-C8-C10-C11 -179°, 0.00
2: C2-C3-C4-C5 -120°; C4-C5-O6-C7 149°; C5-O6-C7-C8 -66°; O6-C7-C8-C9 134°; C7-C8-C10-C11 -57°, 0.06
3: C2-C3-C4-C5 -125°; C4-C5-O6-C7 -167°; C5-O6-C7-C8 67°; O6-C7-C8-C9 -134°; C7-C8-C10-C11 57°, 2.68
4: C2-C3-C4-C5 -126°; C4-C5-O6-C7 163°; C5-O6-C7-C8 -78°; O6-C7-C8-C9 -8°; C7-C8-C10-C11 153°, 5.37
5: C2-C3-C4-C5 135°; C4-C5-O6-C7 -167°; C5-O6-C7-C8 -172°; O6-C7-C8-C9 -134°; C7-C8-C10-C11 -179°, 5.82

C#CC/C=C/OCC(=C)C(F)F

1: C2-C3-C4-C5 120°; C4-C5-O6-C7 1°; C5-O6-C7-C8 179°; O6-C7-C8-C9 0°; C7-C8-C10-F11 58°, 0.00
2: C2-C3-C4-C5 1°; C4-C5-O6-C7 -4°; C5-O6-C7-C8 80°; O6-C7-C8-C9 10°; C7-C8-C10-F11 64°, 0.05
3: C2-C3-C4-C5 -120°; C4-C5-O6-C7 5°; C5-O6-C7-C8 -80°; O6-C7-C8-C9 -8°; C7-C8-C10-F11 -63°, 1.19
4: C2-C3-C4-C5 -122°; C4-C5-O6-C7 0°; C5-O6-C7-C8 179°; O6-C7-C8-C9 122°; C7-C8-C10-F11 -58°, 1.29
5: C2-C3-C4-C5 119°; C4-C5-O6-C7 4°; C5-O6-C7-C8 -81°; O6-C7-C8-C9 -11°; C7-C8-C10-F11 53°, 2.04

C#CC/C=C/OCC(=C)CC#C

1: C2-C3-C4-C5 -1°; C4-C5-O6-C7 1°; C5-O6-C7-C8 176°; O6-C7-C8-C9 125°; C7-C8-C10-C11 -59°, 0.00
2: C2-C3-C4-C5 -122°; C4-C5-O6-C7 0°; C5-O6-C7-C8 178°; O6-C7-C8-C9 127°; C7-C8-C10-C11 -176°, 0.15
3: C2-C3-C4-C5 -121°; C4-C5-O6-C7 0°; C5-O6-C7-C8 -72°; O6-C7-C8-C9 142°; C7-C8-C10-C11 -174°, 1.52
4: C2-C3-C4-C5 -121°; C4-C5-O6-C7 5°; C5-O6-C7-C8 -81°; O6-C7-C8-C9 -10°; C7-C8-C10-C11 -66°, 3.37
5: C2-C3-C4-C5 -120°; C4-C5-O6-C7 -1°; C5-O6-C7-C8 -180°; O6-C7-C8-C9 0°; C7-C8-C10-C11 180°, 3.63

C#CC/C=C\OCC(=C)CC(C)=O

1: C2-C3-C4-C5 -132°; C4-C5-O6-C7 -180°; C5-O6-C7-C8 67°; O6-C7-C8-C9 -130°; C7-C8-C10-C11 65°, 0.00
2: C2-C3-C4-C5 -124°; C4-C5-O6-C7 160°; C5-O6-C7-C8 -80°; O6-C7-C8-C9 -7°; C7-C8-C10-C11 -79°, 0.35
3: C2-C3-C4-C5 -135°; C4-C5-O6-C7 148°; C5-O6-C7-C8 180°; O6-C7-C8-C9 -129°; C7-C8-C10-C11 -73°, 1.54
4: C2-C3-C4-C5 -116°; C4-C5-O6-C7 -175°; C5-O6-C7-C8 -171°; O6-C7-C8-C9 -130°; C7-C8-C10-C11 -77°, 2.08
5: C2-C3-C4-C5 -129°; C4-C5-O6-C7 171°; C5-O6-C7-C8 74°; O6-C7-C8-C9 -129°; C7-C8-C10-C11 -84°, 2.18